**Calculated enthalpies of isomers (isolated molecules, 298.15 K)**

C9H18BNO3S (±0.7 kcal/mol):

| isomer | relative enthalpy (kcal/mol) |
| --- | --- |
| CC(=O)N[C@H]1CS[C@H](C(C)C)[C@H]1B(O)O | 0.0 |
| NC(=O)[C@H]1CCSCC[C@@H](CB(O)O)C1 | 11.9 |
| CO[C@H]1CS[C@H]2CN[C@H](B(O)O)CC[C@H]12 | 38.5 |
| C=C[C@]1(OC)SC[C@@H](CN)C[C@H]1B(O)O | 45.0 |

C15H13N3O5S (±0.3 kcal/mol):

| isomer | relative enthalpy (kcal/mol) |
| --- | --- |
| CC(=O)OCc1ncc(/C=C/C(=N\O)C(=O)Oc2cccnc2)s1 | 0.0 |
| CC(=O)OCc1ncc(/C=C\C(=N/O)C(=O)Oc2cccnc2)s1 | 0.9 |
| CC(=O)OCc1ncc(/C=C/C(=N/O)C(=O)Oc2cccnc2)s1 | 1.2 |
| CC(=O)OCc1ncc(/C=C\C(=N\O)C(=O)Oc2cccnc2)s1 | 2.2 |

C5H6BF3O5 (±0.2 kcal/mol):

| isomer | relative enthalpy (kcal/mol) |
| --- | --- |
| O=C(/C=C(\O)B(O)O)COC(F)(F)F | 0.0 |
| O=C(/C=C(/O)B(O)O)COC(F)(F)F | 2.0 |

C4H9NO (±0.16 kcal/mol):

| isomer | relative enthalpy (kcal/mol) |
| --- | --- |
| CO/C=C/CN | 0.0 |
| CO/C=C\CN | 2.1 |

C13H14 (±0.2 kcal/mol):

| isomer | relative enthalpy (kcal/mol) |
| --- | --- |
| C#C[C@H]1CCC[C@@H]1c1ccccc1 | 0.0 |
| C#C[C@H]1CCC[C@H]1c1ccccc1 | 1.2 |

C10H15N5O3S (±0.3 kcal/mol):

| isomer | relative enthalpy (kcal/mol) |
| --- | --- |
| C=C[C@]12CCO[C@H]1SCN[C@H]2OCOc1nnn[nH]1 | 0.0 |
| C=C[C@]12CCO[C@H]1SCN[C@@H]2OCOc1nnn[nH]1 | 1.3 |
| C=C[C@]12CCO[C@@H]1SCN[C@@H]2OCOc1nnn[nH]1 | 3.2 |
| C=C[C@]12CCO[C@@H]1SCN[C@H]2OCOc1nnn[nH]1 | 6.2 |